Conformers, calculated (isolated molecules, atoms numbered as in the SMILES, hydrogens last, machine-learned potential, ±0.4 kJ/mol):

COC(=O)[C@]12NC[C@@H](O)C[C@@]1([Si](C)(C)C)CCS2

conformer: shape | relative energy (kJ/mol)
1: C1-O2-C3-O4 3°; O2-C3-C5-N6 -39°; C7-C8-O9-H26 66°; C10-C11-Si12-C13 19°; C3 on C5 equatorial; S18 on C5 axial; O9 on C8 equatorial; Si12 on C11 axial; C16 on C11 equatorial | 0.00
2: C1-O2-C3-O4 3°; O2-C3-C5-N6 -40°; C7-C8-O9-H26 177°; C10-C11-Si12-C13 -100°; C3 on C5 equatorial; S18 on C5 axial; O9 on C8 equatorial; Si12 on C11 axial; C16 on C11 equatorial | 0.49
3: C1-O2-C3-O4 -2°; O2-C3-C5-N6 153°; C7-C8-O9-H26 65°; C10-C11-Si12-C13 18°; C3 on C5 equatorial; S18 on C5 axial; O9 on C8 equatorial; Si12 on C11 axial; C16 on C11 equatorial | 3.22
4: C1-O2-C3-O4 -4°; O2-C3-C5-N6 -159°; C7-C8-O9-H26 -60°; C10-C11-Si12-C13 159°; C3 on C5 equatorial; S18 on C5 axial; O9 on C8 equatorial; Si12 on C11 axial; C16 on C11 equatorial | 16.65
5: C1-O2-C3-O4 3°; O2-C3-C5-N6 -21°; C7-C8-O9-H26 64°; C10-C11-Si12-C13 139°; C3 on C5 equatorial; S18 on C5 axial; O9 on C8 equatorial; Si12 on C11 axial; C16 on C11 equatorial | 17.31

c1coc(C2COOC2)c1

conformer: shape; relative energy (kJ/mol)
1: O3-C4-C5-C6 -61°; 0.00
2: O3-C4-C5-C6 -157°; 1.26

NC(=O)[C@H](Br)CCC1CCC1

conformer: shape | relative energy (kJ/mol)
1: H12-N1-C2-O3 178°; N1-C2-C4-Br5 6°; C2-C4-C6-C7 60°; C4-C6-C7-C8 -180°; C6-C7-C8-C9 171° | 0.00
2: H12-N1-C2-O3 164°; N1-C2-C4-Br5 44°; C2-C4-C6-C7 -56°; C4-C6-C7-C8 -61°; C6-C7-C8-C9 -166° | 1.75
3: H12-N1-C2-O3 10°; N1-C2-C4-Br5 47°; C2-C4-C6-C7 -59°; C4-C6-C7-C8 -178°; C6-C7-C8-C9 173° | 2.64
4: H12-N1-C2-O3 -161°; N1-C2-C4-Br5 -73°; C2-C4-C6-C7 -71°; C4-C6-C7-C8 177°; C6-C7-C8-C9 -171° | 3.82
5: H12-N1-C2-O3 -161°; N1-C2-C4-Br5 -72°; C2-C4-C6-C7 -71°; C4-C6-C7-C8 -179°; C6-C7-C8-C9 66° | 4.32

C=C[C@H](OC/C=C/[S@](C)=O)c1ccc(C)cc1

1: C1-C2-C3-O4 -1°; C2-C3-O4-C5 165°; C3-O4-C5-C6 -83°; O4-C5-C6-C7 -6°; C6-C7-S8-C9 118° | 0.00
2: C1-C2-C3-O4 -120°; C2-C3-O4-C5 73°; C3-O4-C5-C6 -177°; O4-C5-C6-C7 4°; C6-C7-S8-C9 119° | 1.72
3: C1-C2-C3-O4 2°; C2-C3-O4-C5 178°; C3-O4-C5-C6 -62°; O4-C5-C6-C7 127°; C6-C7-S8-C9 119° | 2.18
4: C1-C2-C3-O4 -121°; C2-C3-O4-C5 179°; C3-O4-C5-C6 -60°; O4-C5-C6-C7 123°; C6-C7-S8-C9 120° | 3.63
5: C1-C2-C3-O4 -2°; C2-C3-O4-C5 162°; C3-O4-C5-C6 -82°; O4-C5-C6-C7 -7°; C6-C7-S8-C9 -123° | 8.54

C=C[C@H](OC/C=C\[S@](C)=O)c1ccc(C)cc1

1: C1-C2-C3-O4 -120°; C2-C3-O4-C5 72°; C3-O4-C5-C6 74°; O4-C5-C6-C7 -123°; C6-C7-S8-C9 -132° | 0.00
2: C1-C2-C3-O4 -121°; C2-C3-O4-C5 179°; C3-O4-C5-C6 -60°; O4-C5-C6-C7 131°; C6-C7-S8-C9 -131° | 4.19
3: C1-C2-C3-O4 3°; C2-C3-O4-C5 174°; C3-O4-C5-C6 -175°; O4-C5-C6-C7 -138°; C6-C7-S8-C9 -109° | 5.61
4: C1-C2-C3-O4 2°; C2-C3-O4-C5 173°; C3-O4-C5-C6 178°; O4-C5-C6-C7 -134°; C6-C7-S8-C9 -114° | 5.72
5: C1-C2-C3-O4 -1°; C2-C3-O4-C5 158°; C3-O4-C5-C6 -87°; O4-C5-C6-C7 127°; C6-C7-S8-C9 115° | 6.18

C=C[C@H](OC/C=C\[S@@](C)=O)c1ccc(C)cc1

1: C1-C2-C3-O4 -123°; C2-C3-O4-C5 176°; C3-O4-C5-C6 -69°; O4-C5-C6-C7 126°; C6-C7-S8-C9 122° | 0.00
2: C1-C2-C3-O4 -123°; C2-C3-O4-C5 170°; C3-O4-C5-C6 90°; O4-C5-C6-C7 -135°; C6-C7-S8-C9 -116° | 6.06
3: C1-C2-C3-O4 -124°; C2-C3-O4-C5 174°; C3-O4-C5-C6 -65°; O4-C5-C6-C7 -64°; C6-C7-S8-C9 103° | 7.05
4: C1-C2-C3-O4 -124°; C2-C3-O4-C5 171°; C3-O4-C5-C6 119°; O4-C5-C6-C7 -135°; C6-C7-S8-C9 120° | 8.84